Relaxed molecules: computed positions (pm); atoms in the order of the SMILES, hydrogens last

C=C=COc1ccccc1

Bonds of each atom but hydrogen, with their lengths:
C1: C2 130.7, H11 108.2, H12 108.2
C2: C1 130.7, C3 130.8
C3: C2 130.8, O4 137.8, H13 108.3
O4: C3 137.8, C5 137.2
C5: O4 137.2, C6 139.1, C10 139.1
C6: C5 139.1, C7 139.4, H14 107.9
C7: C6 139.4, C8 138.7, H15 108.1
C8: C7 138.7, C9 139.3, H16 108.0
C9: C8 139.3, C10 138.7, H17 108.1
C10: C5 139.1, C9 138.7, H18 108.0

Double bonds: C1=C2, C2=C3
Aromatic bonds: C5:C6, C5:C10, C6:C7, C7:C8, C8:C9, C9:C10

Angles: C1–C2–C3 177°, C2–C3–O4 122°, C3–O4–C5 116°, O4–C5–C6 123°, O4–C5–C10 116°, C6–C5–C10 121°, C5–C6–C7 119°, C6–C7–C8 121°, C7–C8–C9 120°, C8–C9–C10 120°, C5–C10–C9 119°

18
C=C=COc1ccccc1
C -190.7 102.8 -370.5
C -118.5 102.6 -261.6
C -44.1 107.7 -154.2
O -95.5 80.6 -29.3
C -13.3 12.1 56.5
C 89.8 -70.5 13.0
C 167.2 -137.8 107.4
C 141.4 -123.9 243.0
C 36.9 -41.9 284.9
C -40.5 26.4 192.2
H -196.1 15.6 -434.3
H -247.6 190.1 -399.6
H 59.7 138.6 -157.0
H 108.3 -83.9 -92.5
H 247.4 -202.0 73.7
H 201.7 -176.6 315.5
H 15.8 -30.6 390.3
H -121.6 90.8 222.7

FC(F)(F)OCC(=S)[C@H]1CO1

Bonds of each atom but hydrogen, with their lengths:
F1: C2 133.4
C2: F1 133.4, F3 133.7, F4 132.0, O5 134.1
F3: C2 133.7
F4: C2 132.0
O5: C2 134.1, C6 143.7
C6: O5 143.7, C7 150.5, H12 108.6, H13 109.1
C7: C6 150.5, S8 162.0, C9 148.3
S8: C7 162.0
C9: C7 148.3, C10 147.3, O11 142.8, H14 108.3
C10: C9 147.3, O11 142.3, H15 107.9, H16 108.2
O11: C9 142.8, C10 142.3

Double bond: C7=S8

Angles: F1–C2–F3 107°, F1–C2–F4 108°, F1–C2–O5 113°, F3–C2–F4 109°, F3–C2–O5 112°, F4–C2–O5 108°, C2–O5–C6 115°, O5–C6–C7 108°, C6–C7–S8 121°, C6–C7–C9 118°, S8–C7–C9 121°, C7–C9–C10 123°, C7–C9–O11 117°, C10–C9–O11 59°, C9–C10–O11 59°, C9–O11–C10 62°

16
FC(F)(F)OCC(=S)[C@H]1CO1
F 133.9 -67.9 -223.8
C 184.5 -93.9 -103.1
F 207.0 -225.6 -98.4
F 300.1 -31.1 -91.8
O 104.7 -52.3 -3.7
C -24.8 -114.6 -0.8
C -110.8 -40.2 97.8
S -175.5 -115.3 225.9
C -142.9 101.8 69.5
C -39.3 202.6 40.9
O -119.1 147.9 -63.5
H -14.8 -218.2 30.2
H -70.3 -107.7 -99.7
H -235.2 136.0 114.6
H 64.5 173.3 39.6
H -61.6 305.4 66.2

CP(C)CNC(=O)C[C@H]1CO1

Bonds of each atom but hydrogen, with their lengths:
C1: P2 183.8, H12 109.0, H13 109.0, H14 109.2
P2: C1 183.8, C3 183.3, C4 185.6
C3: P2 183.3, H15 108.8, H16 109.2, H17 109.0
C4: P2 185.6, N5 144.7, H18 109.1, H19 108.9
N5: C4 144.7, C6 135.4, H20 100.6
C6: N5 135.4, O7 122.0, C8 152.3
O7: C6 122.0
C8: C6 152.3, C9 150.0, H21 109.2, H22 108.9
C9: C8 150.0, C10 146.1, O11 144.0, H23 108.5
C10: C9 146.1, O11 143.3, H24 108.2, H25 108.2
O11: C9 144.0, C10 143.3

Double bond: C6=O7

Angles: C1–P2–C3 99°, C1–P2–C4 100°, C3–P2–C4 100°, P2–C4–N5 117°, C4–N5–C6 122°, N5–C6–O7 124°, N5–C6–C8 115°, O7–C6–C8 122°, C6–C8–C9 115°, C8–C9–C10 122°, C8–C9–O11 116°, C10–C9–O11 59°, C9–C10–O11 60°, C9–O11–C10 61°

25
CP(C)CNC(=O)C[C@H]1CO1
C -141.2 143.2 210.4
P -206.6 -28.2 199.2
C -279.2 -21.0 31.0
C -49.0 -119.1 162.6
N 28.9 -71.1 50.5
C 22.0 -129.9 -71.3
O -44.7 -229.4 -94.4
C 102.0 -60.5 -180.8
C 234.1 -5.3 -136.0
C 283.1 123.8 -183.6
O 228.1 111.4 -51.9
H -79.0 153.4 299.3
H -224.9 212.3 220.3
H -83.3 171.8 122.4
H -307.2 -121.0 -1.3
H -209.5 21.1 -41.7
H -368.6 41.2 34.1
H 12.1 -116.7 252.9
H -74.8 -222.9 142.2
H 81.3 14.4 58.9
H 40.6 20.5 -220.7
H 116.5 -133.6 -260.2
H 307.4 -77.9 -102.5
H 389.5 143.3 -186.2
H 222.4 180.6 -252.8